# Reaction enthalpies from bond strengths, calculated (isolated molecules, 298.15 K, bond dissociation enthalpies in kJ/mol, machine-learned potential, ±2 kJ/mol)

C=COCC(=C)c1ccncc1 + chlorine (ClCl) → hydrogen chloride (Cl) + C=COCC(=C)c1ccnc(Cl)c1: ΔH -129.1 kJ/mol
  broken: H-C in C=COCC(=C)c1ccncc1 449.5, Cl-Cl in chlorine (ClCl) 242.0
  formed: H-Cl in hydrogen chloride (Cl) 431.1, C-Cl in C=COCC(=C)c1ccnc(Cl)c1 389.5